## Molecules heated until they break, 1.5 ps at each temperature, calculated

| SMILES | first breaks at (K) | bonds broken | pieces |
| --- | --- | --- | --- |
| C=CNC(=O)OC=C[Si]([SiH2]c1ccccc1)([SiH](Br)C(=O)C(C)(C)C(=O)NN=[N+]=[N-])C(F)(F)c1ccccc1 | 1800 | C–N and N=N | C23H25BrF2NO4Si3, HN2 and N2 |
| COC1CC12CC2OC | 2500 | C–H | C7H11O2 and H |
| COC(=O)[PH]1=NP(C(=O)OC)(C(=O)OC)=N[PH2]=N1 | 3200 | 2 C–O and 2 C–P | C2H6N3O2P3, CH3O, CH3, CO2 and CO |
| CC(C)(C)OOB[Si](BOOC(C)(C)C)(BOOC(C)(C)C)BOOC(C)(C)C | 1800 | 2 B–Si, 3 C–C and 4 O–O | C4H9O, CH5B2O2Si, 3 C3H6O, 2 CH3 and 2 BHO |
| C=CNNC(F)(F)OC12CC3(C)CC([SiH2][SiH2]C(F)(F)F)(C1)CC(PCP)(C3)C2 | 3200 | 2 C–C, 2 C–F, C–H, C–O, C–P, N–N, Si–H and Si–Si | C11H15Si, CH3F3Si, CH5P2, C2H4N, CHNO and 2 other small pieces |
| O=C(O)Oc1ccc(C2CC23CC3c2ccc(OC(=O)O)cc2)cc1 | 4000 | C–C and C–H | C19H15O6 and H |
| N#CN=NC1CC(O[SiH2]C(=O)OC#N)C1N=NSc1ccc(NO)cc1 | 1800 | C–N and N–S | C7H7N4O3Si, C6H6NOS and N2 (nitrogen) |
| [N-]=[N+]=NNNC12CC(c3ccc(C45CC(NNN=[N+]=[N-])(C4)C5)c(C45CC(NNN=[N+]=[N-])(C4)C5)c3)(C1)C2 | 1000 | N=N | C21H27N13 and N2 |
| COC12CC(C(F)(F)F)(C1)C2 | 4000 | 4 C–C and C–O | C4H6, CH3, CF3 and CO (carbon monoxide) |
| O=C(OC#CF)OOc1ccc(OOC(=O)OC#CF)c(OOC(=O)OC#CF)c1 | 1000 | C–O and 2 O–O | C9H3FO6, C3FO3, C2FO and CO2 |
| O=CPP1(NC(=O)F)=NP(C#Cc2ccc(F)cc2)(Cc2ccc(C(F)(F)F)cc2)=N[PH2]=N1 | 3200 | C–H and C–P | C17H14F5N4OP4, CO (carbon monoxide) and H |
| CC(C)(Cl)OC(=O)NC(=O)[SiH]1O[SiH2]O[Si](C(=O)NC(=O)OC(C)(C)Cl)(C(=O)NC(=O)OC(C)(C)Cl)O1 | 2500 | C–H and C–O | C12H19Cl2N3O12Si3 and C3H5Cl |